## Reaction enthalpies from bond strengths (computed, isolated molecules, 298.15 K, bond dissociation enthalpies in kJ/mol, ±2 kJ/mol)

CCc1cocc1CN + hydrogen, [H][H] -> ammonia, N + CCc1cocc1C: ΔH -81.8 kJ/mol
  broken: N-C in CCc1cocc1CN 308.8, H-H in hydrogen, [H][H] 435.4
  formed: N-H in ammonia, N 448.6, C-H in CCc1cocc1C 377.4